## Reaction enthalpies from bond strengths, computed (gas phase, 298.15 K, bond dissociation enthalpies in kJ/mol, machine-learned potential, ±2 kJ/mol)

COc1ccc(C=[O+][O-])cc1 + hydrogen, [H][H] → methanol, CO + [O-][O+]=Cc1ccccc1
Broken: O-C in COc1ccc(C=[O+][O-])cc1 435.2, H-H in hydrogen, [H][H] 435.4
Formed: O-H in methanol, CO 438.1, C-H in [O-][O+]=Cc1ccccc1 471.7
ΔH = 870.6 - 909.8 = -39.2 kJ/mol